# Geometry of C=C[C@@]1(OCCO)CC[C@H]2C[C@@H](NC)C[C@@H]21, C13H23NO2 (computed, gas phase, Å, at the energy minimum)

39
C=C[C@@]1(OCCO)CC[C@H]2C[C@@H](NC)C[C@@H]21
C 2.9854 -1.2235 -0.4455
C 2.1462 -1.7552 0.4408
C 0.8120 -1.1932 0.8374
O -0.2114 -2.1797 0.6149
C -0.1787 -2.8330 -0.6468
C -1.5465 -3.4415 -0.8378
O -2.5586 -2.4520 -0.8083
C 0.7589 -0.8934 2.3695
C 0.1116 0.5010 2.5533
C -0.5757 0.7241 1.2183
C -0.8814 2.0919 0.6288
C -0.8060 1.8633 -0.9097
N 0.0854 2.8434 -1.5250
C -0.4709 4.1886 -1.5018
C -0.2354 0.4349 -1.1050
C 0.4341 0.1604 0.2327
H 2.7511 -0.3097 -0.9745
H 3.9365 -1.6896 -0.6599
H 2.4168 -2.6766 0.9481
H 0.0394 -2.1260 -1.4485
H 0.5872 -3.6139 -0.6592
H -1.7200 -4.1946 -0.0635
H -1.6038 -3.9275 -1.8102
H -2.4138 -1.9599 0.0050
H 1.7557 -0.9370 2.8064
H 0.1589 -1.6764 2.8307
H -0.5544 0.5331 3.4140
H 0.8801 1.2638 2.6960
H -1.4725 0.0953 1.1701
H -1.8371 2.5077 0.9446
H -0.0925 2.7932 0.9100
H -1.8129 1.9281 -1.3461
H 0.2344 2.5733 -2.4893
H -1.4812 4.2457 -1.9287
H 0.1805 4.8620 -2.0549
H -0.5242 4.5460 -0.4746
H 0.4338 0.3934 -1.9660
H -1.0541 -0.2649 -1.2726
H 1.3231 0.7983 0.3074

Rotational constants (GHz): 0.678, 0.369, 0.326